Acidities, computed (gas phase, 298.15 K, machine-learned potential, ±2 kJ/mol):

NCC(O)C(=O)OC[N+](=O)[O-]

| ion formed | atom | deprotonation enthalpy (kJ/mol) |
| --- | --- | --- |
| NCC(O)C(=O)O[CH-][N+](=O)[O-] | C | 1447.1 |
| NC[C-](O)C(=O)OC[N+](=O)[O-] | C | 1475.1 |
| NCC([O-])C(=O)OC[N+](=O)[O-] | O | 1495.3 |

CCC(=O)c1cccc(N)c1

| ion formed | atom | deprotonation enthalpy (kJ/mol) |
| --- | --- | --- |
| CCC(=O)c1cccc([NH-])c1 | N | 1507.8 |
| C[CH-]C(=O)c1cccc(N)c1 | C | 1518.9 |